**Heats of reaction (calculated, isolated molecules, 298.15 K, from a machine-learned potential, ±0.03 eV)**

| reaction | ΔH (eV) |
| --- | --- |
| O=C(O)CNC(=O)OCCO + CN = CNC(=O)CNC(=O)OCCO + O | -0.297 |
| CC(=O)c1c[nH]c(C(C)(C)C)n1 + O[N+](=O)[O-] = CC(=O)c1nc(C(C)(C)C)[nH]c1[N+](=O)[O-] + O | -0.948 |
| CC(=O)NCC(=O)SCBr + Cl = CC(=O)NCC(=O)SCCl + Br | 0.108 |
| C1CC2CCNC3NCCC23C1 + ClCl = ClC1CCC23CCNC2NCCC13 + Cl | -1.409 |
| C#CCOC(=O)C(N)OC + C = C#CCOC(C)=O + COCN | 0.065 |
| NS(=O)(=O)c1ncns1 + ClCl = NS(=O)(=O)c1nc(Cl)ns1 + Cl | -1.174 |
| CCc1cc(C#N)cc(C(N)=O)c1 + O = CCc1cc(C(N)=O)cc(C(N)=O)c1 | -0.795 |
| CCC(Br)C#N + C = CC + CC(Br)C#N | 0.147 |
| CON1CCC(O)CC1 + ClCl = CON1CCC(O)C(Cl)C1 + Cl | -1.389 |
| C=CC(OCC=C[SiH3])[N+](=O)[O-] + Br = C=CC(OCCC([SiH3])Br)[N+](=O)[O-] | -0.740 |
| CC(=O)ON1C=CCC1 + Cl = CC(=O)ON1CCCC1Cl | -0.685 |
| C#Cc1cncc(Br)c1 + [H][H] = C=Cc1cncc(Br)c1 | -1.812 |